Vibrations of CC(=O)NC/C=N\CC(F)(F)F, C6H9F3N2O (computed, isolated molecules, harmonic):

Frequencies (harmonic, cm-1): 39, 44, 54, 58, 82, 84, 177, 222, 297, 312, 370, 388, 409, 435, 507, 540, 550, 579, 628, 656, 690, 812, 860, 920, 982, 988, 1010, 1045, 1061, 1114, 1120, 1187, 1194, 1267, 1296, 1302, 1315, 1367, 1407, 1408, 1428, 1468, 1479, 1494, 1528, 1549, 1720, 1745, 3059, 3074, 3082, 3091, 3132, 3141, 3155, 3160, 3671
Zero-point energy: 99.7 kcal/mol
Entropy at 298.15 K (vibrations below 60 cm^-1 counted as 60): 476.0 J/(mol K)
Rotational constants (GHz): 2.101, 0.433, 0.413